Computed electron affinities of radicals (isolated molecules, 298.15 K, ±2 kJ/mol)

radical,anion,electron affinity (kJ/mol)
c1ccc(CC[N]Cc2ccccc2)cc1,c1ccc(CC[N-]Cc2ccccc2)cc1,129
C=C(C)[CH]C(N)=O,C=C(C)[CH-]C(N)=O,165
[CH2]C(=O)NCOC(=O)c1cccc(S)c1,[CH2-]C(=O)NCOC(=O)c1cccc(S)c1,190
CC(=O)[C]1CCCC(O[N+](=O)[O-])C1,CC(=O)[C-]1CCCC(O[N+](=O)[O-])C1,190
CC(C)CC([NH])=N,CC(C)CC(=N)[NH-],207
[CH2]C(=O)C1CCCC(O[N+](=O)[O-])C1,[CH2-]C(=O)C1CCCC(O[N+](=O)[O-])C1,220
COC(=O)[C](O)C(=O)O,COC(=O)[C-](O)C(=O)O,232
CC(=O)NCOC(=O)c1cccc([S])c1,CC(=O)NCOC(=O)c1cccc([S-])c1,261
C=C(C)CC([NH])=O,C=C(C)CC([NH-])=O,283
CC(=O)[N]COC(=O)c1cccc(S)c1,CC(=O)[N-]COC(=O)c1cccc(S)c1,309
COC(=O)C(O)C([O])=O,COC(=O)C(O)C(=O)[O-],406